Conformers, computed (gas phase, atoms numbered as in the SMILES, hydrogens last, machine-learned potential, ±0.004 eV):

**C[C@H]([C@@H]1C[C@@H]2CCS[C@H]2C1)[C@]1(C(F)F)CCC[C@@H]2N[C@@H]2CC1**

conformer: shape | ΔE (eV)
1: C1-C2-C3-C4 74°; C1-C2-C11-C12 70°; C2-C11-C12-F13 -62° | 0.000
2: C1-C2-C3-C4 77°; C1-C2-C11-C12 -44°; C2-C11-C12-F13 -54° | 0.010
3: C1-C2-C3-C4 78°; C1-C2-C11-C12 -167°; C2-C11-C12-F13 176° | 0.017
4: C1-C2-C3-C4 77°; C1-C2-C11-C12 76°; C2-C11-C12-F13 66° | 0.021

**C[C@H]([C@H]1C[C@H]2NCC[C@H]2N1)[C@]12CCCC[C@H]1CCO2**

1: C1-C2-C3-C4 70°; C1-C2-C11-C12 81°; C2 on C11 equatorial; O19 on C11 axial; C17 on C16 equatorial; hydrogen bond N10-H···O19 2.23 Å | 0.000
2: C1-C2-C3-C4 -37°; C1-C2-C11-C12 71°; C2 on C11 equatorial; O19 on C11 axial; C17 on C16 equatorial | 0.026
3: C1-C2-C3-C4 -64°; C1-C2-C11-C12 -71°; C2 on C11 axial; O19 on C11 equatorial; C17 on C16 axial | 0.055
4: C1-C2-C3-C4 53°; C1-C2-C11-C12 -136°; C2 on C11 equatorial; O19 on C11 axial; C17 on C16 equatorial | 0.059
5: C1-C2-C3-C4 36°; C1-C2-C11-C12 -179°; C2 on C11 axial; O19 on C11 equatorial; C17 on C16 axial | 0.131

**C[C@H]([C@H]1C[C@H]2NCC[C@H]2N1)[C@]12CCCC[C@@H]1CCO2**

1: C1-C2-C3-C4 -49°; C1-C2-C11-C12 -65°; C2 on C11 axial; O19 on C11 equatorial; C17 on C16 equatorial | 0.000
2: C1-C2-C3-C4 36°; C1-C2-C11-C12 -60°; C2 on C11 axial; O19 on C11 equatorial; C17 on C16 equatorial | 0.010
3: C1-C2-C3-C4 38°; C1-C2-C11-C12 -61°; C2 on C11 axial; O19 on C11 equatorial; C17 on C16 equatorial | 0.030
4: C1-C2-C3-C4 -50°; C1-C2-C11-C12 -64°; C2 on C11 axial; O19 on C11 equatorial; C17 on C16 equatorial | 0.056
5: C1-C2-C3-C4 -69°; C1-C2-C11-C12 39°; C2 on C11 axial; O19 on C11 equatorial; C17 on C16 equatorial | 0.059

**C[C@H]([C@H]1C[C@H]2NCC[C@@H]2N1)[C@]12CCCC[C@@H]1CCO2**

1: C1-C2-C3-C4 57°; C1-C2-C11-C12 89°; C2 on C11 axial; O19 on C11 equatorial; C17 on C16 equatorial; hydrogen bond N10-H···O19 2.05 Å | 0.000
2: C1-C2-C3-C4 46°; C1-C2-C11-C12 -73°; C2 on C11 axial; O19 on C11 equatorial; C17 on C16 equatorial | 0.132
3: C1-C2-C3-C4 39°; C1-C2-C11-C12 -57°; C2 on C11 axial; O19 on C11 equatorial; C17 on C16 equatorial | 0.144
4: C1-C2-C3-C4 47°; C1-C2-C11-C12 -73°; C2 on C11 axial; O19 on C11 equatorial; C17 on C16 equatorial | 0.157
5: C1-C2-C3-C4 32°; C1-C2-C11-C12 44°; C2 on C11 axial; O19 on C11 equatorial; C17 on C16 equatorial | 0.172

**C[C@H]([C@H]1C[C@H]2OCC[C@@H]2O1)[C@@]12CCSC[C@H]1[C@@H]1CCC[C@H]1O2**

1: C1-C2-C3-C4 -63°; C1-C2-C11-C12 -179°; C2 on C11 axial; O22 on C11 equatorial; C17 on C16 equatorial | 0.000
2: C1-C2-C3-C4 41°; C1-C2-C11-C12 -175°; C2 on C11 axial; O22 on C11 equatorial; C17 on C16 equatorial | 0.045

**C[C@H]([C@H]1C[C@@H]2OCC[C@H]2O1)[C@]12CCSC[C@@H]1[C@H]1CCC[C@H]1O2**

1: C1-C2-C3-C4 -55°; C1-C2-C11-C12 41°; C2 on C11 axial; O22 on C11 equatorial; C17 on C16 equatorial | 0.000
2: C1-C2-C3-C4 -53°; C1-C2-C11-C12 -59°; C2 on C11 axial; O22 on C11 equatorial; C17 on C16 equatorial | 0.002
3: C1-C2-C3-C4 65°; C1-C2-C11-C12 -56°; C2 on C11 axial; O22 on C11 equatorial; C17 on C16 equatorial | 0.014
4: C1-C2-C3-C4 170°; C1-C2-C11-C12 57°; C2 on C11 axial; O22 on C11 equatorial; C17 on C16 equatorial | 0.091
5: C1-C2-C3-C4 -56°; C1-C2-C11-C12 39°; C2 on C11 axial; O22 on C11 equatorial; C17 on C16 equatorial | 0.092